# Conformers (calculated, gas phase, atoms numbered as in the SMILES, hydrogens last, machine-learned potential, ±0.1 kcal/mol)

## CC[C@@H](N)Br

conformer,shape,ΔE (kcal/mol)
1,C1-C2-C3-N4 173°; C2-C3-N4-H12 56°,0.00
2,C1-C2-C3-N4 -56°; C2-C3-N4-H12 -178°,0.13
3,C1-C2-C3-N4 64°; C2-C3-N4-H12 -178°,0.16
4,C1-C2-C3-N4 176°; C2-C3-N4-H12 -172°,4.88
5,C1-C2-C3-N4 64°; C2-C3-N4-H12 -177°,5.31

## CC[C@@H](S)Br

conformer,shape,ΔE (kcal/mol)
1,C1-C2-C3-S4 172°; C2-C3-S4-H12 -178°,0.00
2,C1-C2-C3-S4 172°; C2-C3-S4-H12 54°,0.04
3,C1-C2-C3-S4 63°; C2-C3-S4-H12 56°,0.21
4,C1-C2-C3-S4 -58°; C2-C3-S4-H12 -170°,0.24
5,C1-C2-C3-S4 63°; C2-C3-S4-H12 -179°,0.33

## CCC[C@@H](Br)OC

conformer,shape,ΔE (kcal/mol)
1,C1-C2-C3-C4 -179°; C2-C3-C4-Br5 174°; C3-C4-O6-C7 169°,0.00
2,C1-C2-C3-C4 176°; C2-C3-C4-Br5 64°; C3-C4-O6-C7 169°,0.19
3,C1-C2-C3-C4 -62°; C2-C3-C4-Br5 178°; C3-C4-O6-C7 169°,0.35
4,C1-C2-C3-C4 72°; C2-C3-C4-Br5 166°; C3-C4-O6-C7 170°,1.48
5,C1-C2-C3-C4 -180°; C2-C3-C4-Br5 177°; C3-C4-O6-C7 -54°,1.75